**Proton affinities, computed (gas phase, 298.15 K, ±0.5 kcal/mol)**

CCc1ccc([N+](=O)[O-])cn1

| ion formed | atom | proton affinity (kcal/mol) |
| --- | --- | --- |
| CCc1ccc([N+](=O)[O-])c[nH+]1 | N | 213.9 |

NCc1ccc(C=O)s1

| ion formed | atom | proton affinity (kcal/mol) |
| --- | --- | --- |
| [NH3+]Cc1ccc(C=O)s1 | N | 213.4 |
| NCc1ccc(C=[OH+])s1 | O | 211.6 |

C#Cc1cocc1C(=O)O

| ion formed | atom | proton affinity (kcal/mol) |
| --- | --- | --- |
| C#Cc1cocc1C(O)=[OH+] | O | 202.3 |
| C#Cc1cocc1C(=O)[OH2+] | O | 180.3 |